## Computed bonds broken and formed (isolated molecules, 298.15 K, bond dissociation enthalpies in kcal/mol, from a machine-learned potential, ±0.5 kcal/mol)

O=C(O)c1csc(F)n1 + O → Oc1csc(F)n1 + O=CO
Broken: C-C in O=C(O)c1csc(F)n1 107.5, O-H in O 118.6
Formed: C-O in Oc1csc(F)n1 115.6, C-H in O=CO 98.4
ΔH = 226.1 - 214.0 = 12.1 kcal/mol

c1cc2c(o1)CCO2 + Cl → ClC1Cc2occc2O1 + [H][H]
Broken: C-H in c1cc2c(o1)CCO2 94.6, Cl-H in Cl 103.0
Formed: C-Cl in ClC1Cc2occc2O1 81.0, H-H in [H][H] 104.1
ΔH = 197.6 - 185.1 = 12.5 kcal/mol